Calculated reaction enthalpies from bond strengths (isolated molecules, 298.15 K, bond dissociation enthalpies in kcal/mol, machine-learned potential, ±0.6 kcal/mol)

CCc1ccc(C(C)C2CCCCC2)c(C#N)c1 + [H][H] -> CCC1CCCCC1 + CCc1cccc(C#N)c1: ΔH -5.7 kcal/mol
  broken: C-C in CCc1ccc(C(C)C2CCCCC2)c(C#N)c1 103.6, H-H in [H][H] 104.1
  formed: C-H in CCC1CCCCC1 98.6, C-H in CCc1cccc(C#N)c1 114.8

CCc1ccc2c(C=O)nnc(F)c2c1 + S -> CS + Cc1ccc2c(C=O)nnc(F)c2c1: ΔH 4.4 kcal/mol
  broken: C-C in CCc1ccc2c(C=O)nnc(F)c2c1 77.8, S-H in S 90.9
  formed: C-S in CS 74.4, C-H in Cc1ccc2c(C=O)nnc(F)c2c1 89.9